Computed reaction enthalpies from bond strengths (gas phase, 298.15 K, bond dissociation enthalpies in kJ/mol, ±1.9 kJ/mol):

N#CCC[N+](=O)[O-] + S (hydrogen sulfide) -> O=[N+]([O-])CS + CC#N (acetonitrile); broken C-C in N#CCC[N+](=O)[O-] 336, S-H in S (hydrogen sulfide) 380; formed C-S in O=[N+]([O-])CS 302, C-H in CC#N (acetonitrile) 403; ΔH 716 - 705 = 11 kJ/mol